## Bond dissociation enthalpy by substituent, computed (gas phase, 298.15 K, ±1.8 kJ/mol)

{"substituent": "isopropyl", "molecule": "CC(C)CC(C)F", "product": "CC(C)[CH]C(C)F + [H]", "bond_dissociation_enthalpy_kj_per_mol": 419}
{"substituent": "trifluoromethyl", "molecule": "CC(F)CC(F)(F)F", "product": "CC(F)[CH]C(F)(F)F + [H]", "bond_dissociation_enthalpy_kj_per_mol": 432}
{"substituent": "chloro", "molecule": "CC(F)CCl", "product": "CC(F)[CH]Cl + [H]", "bond_dissociation_enthalpy_kj_per_mol": 412}
{"substituent": "acetyl", "molecule": "CC(=O)CC(C)F", "product": "CC(=O)[CH]C(C)F + [H]", "bond_dissociation_enthalpy_kj_per_mol": 392}
{"substituent": "ethyl", "molecule": "CCCC(C)F", "product": "CC[CH]C(C)F + [H]", "bond_dissociation_enthalpy_kj_per_mol": 418}